# Isomers (computed, gas phase, 298.15 K)

## C13H14O2 (±1 kJ/mol)

isomer: relative enthalpy (kJ/mol)
C=C(C)/C=C/c1cccc(CC(=O)O)c1: 0.0
C=C(C)/C=C\c1cccc(CC(=O)O)c1: 20.1

## C20H36N2O2 (±4 kJ/mol)

NC[C@@H]1CCCC[C@H]2CCCC[C@@H]2[C@@H]1CC(=O)[C@@H]1CCCOCN1: 0.0
CCO[C@@]12CCC[C@@H]1[C@H](/N=N/[C@H]1OCCC[C@H]1C(C)(C)C)CCC2: 61.2
CN[C@@]1(OC[C@@H]2CCCCC[C@@H]3N[C@H]4CCC[C@@H]4C[C@H]23)C[C@@H]1OC: 156.4

## C18H27N3S2 (±1.4 kJ/mol)

c1ncc2c(n1)[C@@H](SC[C@]13CSCC[C@@H]1CCCCN3)CCC2: 0.0
c1ncc2c(n1)[C@@H](SC[C@@]13CSCC[C@H]1CCCCN3)CCC2: 1.7
c1ncc2c(n1)[C@@H](SC[C@]13CSCC[C@H]1CCCCN3)CCC2: 8.0
c1ncc2c(n1)[C@@H](SC[C@@]13CSCC[C@@H]1CCCCN3)CCC2: 11.5

## C14H17NS (±1.1 kJ/mol)

C=C[C@@H](S/C=C\C1CCC1)c1ccncc1: 0.0
C=C[C@@H](S/C=C/C1CCC1)c1ccncc1: 0.6

## C12H13NO2 (±1 kJ/mol)

CC(=O)N/C=C\[C@@H](C=O)c1ccccc1: 0.0
CC(=O)N/C=C/[C@@H](C=O)c1ccccc1: 11.4

## C7H11NO3S (±0.9 kJ/mol)

C=C(/C=C\NC(C)=O)S(C)(=O)=O: 0.0
C=C(/C=C/NC(C)=O)S(C)(=O)=O: 12.1

## C15H17N2P (±1.2 kJ/mol)

CP(C)c1cc(N)ccc1/C=N/c1ccccc1: 0.0
CP(C)c1cc(N)ccc1/C=N\c1ccccc1: 15.6

## C12H16F3N3O2S3 (±1.4 kJ/mol)

O=S(=O)(Nc1cnns1)[C@@]12CCCCC[C@@H]1C[C@@H](C(F)(F)F)S2: 0.0
O=S(=O)(Nc1cnns1)[C@@]12CCCCC[C@H]1C[C@H](C(F)(F)F)S2: 0.8
O=S(=O)(Nc1cnns1)[C@@]12CCCCC[C@@H]1C[C@H](C(F)(F)F)S2: 3.4
O=S(=O)(Nc1cnns1)[C@@]12CCCCC[C@H]1C[C@@H](C(F)(F)F)S2: 6.0